# Computed tautomeric equilibria (isolated molecules, 298.15 K, from a machine-learned potential, ±0.02 eV)

| tautomer A | tautomer B | ΔH (A to B) (eV) | ΔG (A to B) (eV) | B at equilibrium (%) |
| --- | --- | --- | --- | --- |
| CC(CCC(=N)O)OS(C)(=O)=O | CC(CCC(N)=O)OS(C)(=O)=O | -0.611 | -0.624 | >99 |
| CC(CC=C(N)O)OS(C)(=O)=O | CC(CCC(N)=O)OS(C)(=O)=O | -1.058 | -1.056 | >99 |
| CC(CC=C(N)O)S(C)(=O)=O | CC(CCC(N)=O)S(C)(=O)=O | -0.946 | -0.956 | >99 |
| CC(CCC(=N)O)S(C)(=O)=O | CC(CCC(N)=O)S(C)(=O)=O | -0.640 | -0.616 | >99 |
| CC(CCC1CC1)=C(O)O | CC(CCC1CC1)C(=O)O | -1.035 | -1.048 | >99 |
| CC(CCC1CC1)=C(N)O | CC(CCC1CC1)C(N)=O | -0.987 | -1.002 | >99 |
| CC(CCC1CC1)C(=N)O | CC(CCC1CC1)C(N)=O | -0.500 | -0.507 | >99 |
| CC(CCC1CC1)=[N+]([O-])O | CC(CCC1CC1)[N+](=O)[O-] | -0.498 | -0.463 | >99 |
| CC(CC=CO)C(C)(C)C | CC(CCC=O)C(C)(C)C | -0.339 | -0.337 | >99 |